**Conformers of C/N=C(/O)Cc1ccc(C(F)(F)F)cc1 (calculated, gas phase, atoms numbered as in the SMILES, hydrogens last, ±0.004 eV)**

conformer	shape	energy above the lowest (eV)
1	N2-C3-O4-H19 1°; N2-C3-C5-C6 -87°; C3-C5-C6-C7 -69°; C8-C9-C10-F11 14°	0.000
2	N2-C3-O4-H19 -1°; N2-C3-C5-C6 81°; C3-C5-C6-C7 -115°; C8-C9-C10-F11 -131°	0.000
3	N2-C3-O4-H19 0°; N2-C3-C5-C6 -77°; C3-C5-C6-C7 -58°; C8-C9-C10-F11 -94°	0.002
4	N2-C3-O4-H19 0°; N2-C3-C5-C6 71°; C3-C5-C6-C7 -141°; C8-C9-C10-F11 -14°	0.004
5	N2-C3-O4-H19 1°; N2-C3-C5-C6 -81°; C3-C5-C6-C7 -60°; C8-C9-C10-F11 -107°	0.005